Geometry (calculated, gas phase, Å, at the energy minimum):

28
C7H15N5O
N -0.63 -3.06 -2.14
H 2.97 1.33 2.72
C -0.89 1.57 -1.74
N -0.72 0.31 0.35
C 2.61 0.87 1.80
C 1.11 1.06 1.66
H 0.61 0.59 2.52
H 1.10 -0.51 0.36
O -0.69 -0.78 -1.81
N -1.70 -2.37 -0.36
H -1.07 -0.51 0.84
H 1.02 3.01 2.57
C 0.74 2.53 1.63
H -1.31 1.52 -2.74
H 2.88 -0.19 1.83
H 1.26 3.03 0.81
H -2.19 -4.39 0.21
H -0.11 -3.09 -3.00
C -1.02 -1.99 -1.42
H -1.32 2.43 -1.22
H -0.33 2.65 1.48
H 3.13 1.33 0.96
H -2.30 0.15 -0.91
N 0.69 0.42 0.41
C -1.23 0.32 -0.97
N -1.08 -4.21 -1.55
H 0.18 1.69 -1.79
C -1.71 -3.73 -0.50
SMILES: CC(C)NN[C@@H](C)Oc1ncn[nH]1

29
C10H16N2O
H -1.13 -4.87 -1.14
H -1.07 -0.63 0.65
N 0.29 0.63 1.49
C 1.27 -3.26 -2.89
C -0.32 -2.95 -0.63
H 0.75 3.10 1.98
O 0.76 -0.80 -0.29
H 0.23 -1.42 1.61
H -1.39 3.83 2.94
C -0.29 4.08 0.38
C 0.58 -1.96 -0.99
H 0.57 1.79 -0.12
C -0.02 -0.62 0.90
C -1.35 2.92 2.34
H 1.29 0.67 1.71
C -0.17 2.95 1.39
H -0.35 5.04 0.89
C 1.38 -2.11 -2.12
N -0.10 1.70 0.64
C -0.42 -4.10 -1.42
H -0.95 -2.85 0.24
H -2.28 2.84 1.77
H 0.57 4.11 -0.29
H 2.08 -1.33 -2.37
H -1.29 2.07 3.00
H 1.90 -3.37 -3.76
H -1.19 3.95 -0.22
H 0.29 -5.15 -3.15
C 0.37 -4.26 -2.54
SMILES: CC(C)NNCOc1ccccc1

38
C13H18F2N4O
C -4.23 -0.74 1.44
H -0.86 1.91 -2.34
H 4.89 -1.05 -1.62
H -3.12 1.30 3.60
H 0.46 3.28 -0.12
H 4.08 -2.07 -2.81
H 1.52 1.40 -1.14
C -3.19 -0.24 2.43
H 2.85 0.07 -2.54
C -1.71 1.18 0.95
C 2.75 -0.72 -1.79
N -0.09 2.42 -1.93
H 0.60 -0.87 -2.01
H 1.53 -1.92 -3.08
C 0.55 0.53 0.37
C 0.40 -0.61 1.18
H 3.89 -2.40 -1.08
C -0.38 2.71 -0.52
C 1.49 -1.51 -2.07
C 3.98 -1.61 -1.83
C -0.53 1.44 0.28
C -0.81 -0.84 1.85
C -1.88 0.04 1.74
H -0.90 -1.73 2.45
N 2.69 -0.14 -0.44
H 1.38 -2.32 -1.36
H -3.05 -1.03 3.17
N 2.11 -2.49 1.69
H -4.48 0.01 0.69
H -1.28 3.31 -0.38
H 0.02 3.28 -2.45
H -2.52 1.89 0.87
H 3.58 0.28 -0.21
C 1.41 -1.60 1.40
F -5.36 -1.08 2.10
N 1.71 0.85 -0.31
O -3.76 0.92 3.00
F -3.77 -1.85 0.83
SMILES: CC(C)NNc1c(C#N)cc([C@@H](O)C(F)F)cc1CN

38
C12H17F3N2O3S
H -0.15 3.79 -0.58
H -3.43 -2.07 -3.53
H -0.75 -4.08 0.21
C 1.89 4.55 1.05
H 0.56 3.50 2.37
H -2.67 -3.24 -1.46
C -0.41 3.71 0.47
F 1.80 -0.88 3.35
C -2.13 -3.35 -2.41
N 0.63 1.12 1.41
H 1.49 5.53 1.30
H -0.80 -2.51 -4.36
H 2.35 2.11 1.36
S -0.36 -3.61 -2.06
C -0.23 -2.29 0.32
H 2.78 4.38 1.65
H -0.91 4.63 0.78
C 0.77 -1.74 3.28
C -2.37 -2.15 -3.30
N 1.43 2.19 0.95
O -0.22 -1.26 2.49
H -2.07 -1.24 -2.78
H -1.11 2.89 0.60
C 0.06 -1.19 1.12
C -0.01 -2.20 -1.06
F 1.27 -2.90 2.86
O -0.71 -3.40 0.90
C 0.73 0.10 -0.80
C 0.84 3.48 1.30
H 0.66 -0.94 -2.66
H 2.17 4.55 0.00
C 0.48 -1.01 -1.59
H 0.69 0.92 2.39
O -1.71 -2.28 -4.55
F 0.28 -1.89 4.49
H -2.46 -4.27 -2.90
H 1.10 1.02 -1.21
C 0.50 0.02 0.58
SMILES: CC(C)NNc1ccc(SCCO)c(O)c1OC(F)(F)F

22
C6H9BrFN5
H -0.46 0.15 -1.58
F 4.23 -2.41 0.77
N 0.52 -1.67 -0.33
H 1.80 1.26 -0.50
N 2.21 -3.21 0.33
H -1.14 0.12 0.77
C 3.00 -2.15 0.41
C 0.98 -2.87 -0.05
N -0.19 0.90 -0.95
N 2.73 -0.89 0.17
C 1.44 -0.70 -0.19
C -0.93 2.25 0.94
H -1.65 2.33 1.76
N 1.07 0.56 -0.46
H -3.34 1.14 0.20
H 0.07 2.23 1.38
H -2.62 1.90 -1.22
H -2.74 0.14 -1.12
C -1.19 1.01 0.12
H -1.02 3.14 0.31
Br -0.24 -4.29 -0.22
C -2.55 1.05 -0.55
SMILES: CC(C)NNc1nc(F)nc(Br)n1